Computed deprotonation enthalpies (gas phase, 298.15 K, ±0.5 kcal/mol)

CSC(N)(O)CCN:

ion formed	atom	deprotonation enthalpy (kcal/mol)
CSC(N)(O)CC[NH-]	N	382.7

CSCC(N)(O)P(C)C:

ion formed	atom	deprotonation enthalpy (kcal/mol)
CSCC(N)([O-])P(C)C	O	354.4
CSCC([NH-])(O)P(C)C	N	372.0

Cc1ccc(C(C)(N)O)cc1:

ion formed	atom	deprotonation enthalpy (kcal/mol)
Cc1ccc(C(C)(N)[O-])cc1	O	364.7
Cc1ccc(C(C)([NH-])O)cc1	N	378.0

Cc1ccc(C(N)(O)CC(C)C)cc1:

ion formed	atom	deprotonation enthalpy (kcal/mol)
Cc1ccc(C(N)([O-])CC(C)C)cc1	O	360.8
Cc1ccc(C([NH-])(O)CC(C)C)cc1	N	375.9

Cc1ccc(C(N)(O)CC(N)=O)cc1:

ion formed	atom	deprotonation enthalpy (kcal/mol)
Cc1ccc(C(N)([O-])CC(N)=O)cc1	O	349.3
Cc1ccc(C(N)(O)CC([NH-])=O)cc1	N	349.9
Cc1ccc(C(N)(O)[CH-]C(N)=O)cc1	C	361.2
Cc1ccc(C([NH-])(O)CC(N)=O)cc1	N	364.5

Cc1ccc(CC(N)(O)[SiH3])cc1:

ion formed	atom	deprotonation enthalpy (kcal/mol)
Cc1ccc(CC(N)([O-])[SiH3])cc1	O	358.3
Cc1ccc(CC([NH-])(O)[SiH3])cc1	N	370.5

N#CC(N)(O)CC(F)(F)F:

ion formed	atom	deprotonation enthalpy (kcal/mol)
N#CC(N)([O-])CC(F)(F)F	O	341.9
N#CC([NH-])(O)CC(F)(F)F	N	356.7